Reaction enthalpies from bond strengths, calculated (gas phase, 298.15 K, bond dissociation enthalpies in kcal/mol, machine-learned potential, ±0.5 kcal/mol)

CC#Cc1cc(C(C)(C)C)on1 + Br -> CC(C)(C)c1cc(Br)no1 + C#CC: ΔH 12.6 kcal/mol
  broken: C-C in CC#Cc1cc(C(C)(C)C)on1 142.0, Br-H in Br 87.2
  formed: C-Br in CC(C)(C)c1cc(Br)no1 83.2, C-H in C#CC 133.4

CC#Cc1ccno1 + N -> Nc1ccno1 + C#CC: ΔH 6.4 kcal/mol
  broken: C-C in CC#Cc1ccno1 145.1, N-H in N 107.2
  formed: C-N in Nc1ccno1 112.5, C-H in C#CC 133.4